## Computed conformers of CC(=O)Nc1ccc(NS(=O)(=O)c2cccnc2)cn1 (isolated molecules, atoms numbered as in the SMILES, hydrogens last, ±0.4 kJ/mol)

conformer,shape,relative energy (kJ/mol)
1,C1-C2-N4-C5 -177°; C2-N4-C5-C6 -4°; C7-C8-N9-S10 68°; C8-N9-S10-O11 171°; N9-S10-C13-C14 -90°,0.0
2,C1-C2-N4-C5 -177°; C2-N4-C5-C6 -1°; C7-C8-N9-S10 70°; C8-N9-S10-O11 173°; N9-S10-C13-C14 94°,1.0
3,C1-C2-N4-C5 178°; C2-N4-C5-C6 0°; C7-C8-N9-S10 108°; C8-N9-S10-O11 -172°; N9-S10-C13-C14 -93°,2.2
4,C1-C2-N4-C5 179°; C2-N4-C5-C6 1°; C7-C8-N9-S10 109°; C8-N9-S10-O11 57°; N9-S10-C13-C14 -93°,2.3
5,C1-C2-N4-C5 -178°; C2-N4-C5-C6 -1°; C7-C8-N9-S10 -110°; C8-N9-S10-O11 -56°; N9-S10-C13-C14 95°,2.3